Calculated deprotonation enthalpies of FC(F)Nc1ccco1 (isolated molecules, 298.15 K, machine-learned potential, ±0.02 eV)

ion formed: atom, deprotonation enthalpy (eV)
FC(F)[N-]c1ccco1: N, 14.933